# Electron affinities of radicals (computed, isolated molecules, 298.15 K, from a machine-learned potential, ±0.02 eV)

radical	anion	electron affinity (eV)
[NH]Cc1cccc(NCC2CC2)c1	[NH-]Cc1cccc(NCC2CC2)c1	0.968
[NH]Cc1cccc(NCC(N)=O)c1	[NH-]Cc1cccc(NCC(N)=O)c1	1.216
NCc1cccc(N[CH]C(N)=O)c1	NCc1cccc(N[CH-]C(N)=O)c1	1.496
NCc1cccc([N]CC2CC2)c1	NCc1cccc([N-]CC2CC2)c1	1.844
NCc1cccc([N]CC(N)=O)c1	NCc1cccc([N-]CC(N)=O)c1	2.104
[NH]C(=O)CNc1cccc(CN)c1	[NH-]C(=O)CNc1cccc(CN)c1	3.383